Reaction enthalpies from bond strengths (calculated, gas phase, 298.15 K, bond dissociation enthalpies in kcal/mol, from a machine-learned potential, ±0.4 kcal/mol):

COC[SiH2]OCN + [H][H] → COC[SiH2]OC + N
Broken: C-N in COC[SiH2]OCN 89.3, H-H in [H][H] 104.1
Formed: C-H in COC[SiH2]OC 96.9, N-H in N 107.2
ΔH = 193.4 - 204.1 = -10.7 kcal/mol

COC[SiH2]OCc1ccc(F)cc1 + ClCl → COC[SiH2]OCc1ccc(F)c(Cl)c1 + Cl
Broken: C-H in COC[SiH2]OCc1ccc(F)cc1 115.0, Cl-Cl in ClCl 57.8
Formed: C-Cl in COC[SiH2]OCc1ccc(F)c(Cl)c1 96.9, H-Cl in Cl 103.0
ΔH = 172.8 - 199.9 = -27.1 kcal/mol

CO[SiH2]C(C)C + O → CO[SiH2]C(C)O + C
Broken: C-C in CO[SiH2]C(C)C 84.5, O-H in O 118.6
Formed: C-O in CO[SiH2]C(C)O 87.8, C-H in C 104.7
ΔH = 203.1 - 192.5 = 10.6 kcal/mol